# Heats of reaction, calculated (isolated molecules, 298.15 K, ±0.03 eV)

reaction	reaction enthalpy (eV)
N#CCC1CCC(O)CC1 → N#CCC1CCC(=O)CC1 + hydrogen ([H][H])	0.680
cyanomethylcyclohexane (N#CCC1CCCCC1) + methane (C) → acetonitrile (CC#N) + methylcyclohexane (CC1CCCCC1)	0.118
N#Cc1ccc(C2CCC(C(=O)O)CC2)cc1 + methane (C) → CC1CCC(c2ccc(C#N)cc2)CC1 + formic acid (O=CO)	0.372
N#Cc1ccc(C2CCC(C(N)=O)CC2)cc1 + methane (C) → CC1CCC(c2ccc(C#N)cc2)CC1 + formamide (NC=O)	0.331
NC(=O)C1CCC(Br)CC1 + chlorine (ClCl) → NC(=O)C1CCC(Br)CC1Cl + hydrogen chloride (Cl)	-1.355
NC(=O)C1CCC(CC(=O)O)CC1 + chlorine (ClCl) → NC(=O)C1CCC(C(Cl)C(=O)O)CC1 + hydrogen chloride (Cl)	-1.108
NC(=O)C1CCC(N)CC1 + chlorine (ClCl) → NC(=O)C1CCC(N)CC1Cl + hydrogen chloride (Cl)	-1.390
NC(=O)C1CCC(O)CC1 → NC(=O)C1CCC(=O)CC1 + hydrogen ([H][H])	0.676
carbamoylcyclohexane (NC(=O)C1CCCCC1) + chlorine (ClCl) → NC(=O)C1CCCC(Cl)C1 + hydrogen chloride (Cl)	-1.410
NC1CCC(Br)CC1 → NC1CC=CCC1 + hydrogen bromide (Br)	0.796
NC1CCC(c2ccc([N+](=O)[O-])cc2)CC1 + chlorine (ClCl) → NC1CCC(c2ccc([N+](=O)[O-])c(Cl)c2)CC1 + hydrogen chloride (Cl)	-0.851
NC1CCC(c2ccccc2)CC1 + nitric acid (O[N+](=O)[O-]) → NC1CCC(c2ccccc2[N+](=O)[O-])CC1 + water (O)	-1.204